# Reaction enthalpies from bond strengths (calculated, isolated molecules, 298.15 K, bond dissociation enthalpies in kcal/mol, ±0.6 kcal/mol)

CN(C)CC(=O)OCC(F)(F)F + water (O) -> OC(F)(F)F + COC(=O)CN(C)C; broken C-C in CN(C)CC(=O)OCC(F)(F)F 96.4, O-H in water (O) 118.6; formed C-O in OC(F)(F)F 114.6, C-H in COC(=O)CN(C)C 99.4; ΔH 215.0 - 214.0 = 1.0 kcal/mol